# Interaction energies, calculated (gas phase, molecules kept rigid in the shapes that they have in contact, zero with the same shapes far apart, ±0.004 eV)

## C=C(C)[C@@H]1CN1 and acetylene, C#C, N···H

distance (Å),interaction energy (eV)
1.78,-0.080
1.98,-0.185
2.18,-0.208
2.38,-0.194
2.58,-0.168
2.88,-0.127
3.18,-0.093
3.68,-0.056
4.18,-0.035
5.18,-0.015
6.18,-0.008
8.18,-0.003

## FCN1CC1 and methanethiol, CS, C···S

distance (Å),interaction energy (eV)
3.24,-0.059
3.44,-0.120
3.64,-0.134
3.84,-0.126
4.04,-0.110
4.34,-0.084
4.64,-0.063
5.14,-0.038
5.64,-0.023
6.64,-0.010
7.64,-0.005
9.64,-0.002